Reaction energies (computed, isolated molecules, 298.15 K, from a machine-learned potential, ±0.6 kcal/mol)

reaction: reaction enthalpy (kcal/mol)
C#CC(N)C(=O)NCCC + water (O) ⇌ C#CC(N)C(=O)O + CCCN: 10.0
C#CC(N)C(=O)NCCC=C + hydrogen ([H][H]) ⇌ C=CCCNC(=O)C(N)C=C: -43.9
C#CC(N)C(=O)NCCO ⇌ C#CC(N)C(=O)NCC=O + hydrogen ([H][H]): 18.9
C#CC(N)C(=O)NCCc1ccccc1 + chlorine (ClCl) ⇌ C#CC(N)C(=O)NCC(Cl)c1ccccc1 + hydrogen chloride (Cl): -29.4
C#CC(N)C(=O)NCF + water (O) ⇌ C#CC(N)C(=O)O + NCF: 3.7
C#CC(N)C(=O)NCN + chlorine (ClCl) ⇌ C#CC(N)C(=O)NC(N)Cl + hydrogen chloride (Cl): -31.0